## Calculated geometry (gas phase, Å, at the energy minimum)

13
C4H6N2O
C 1.14 1.62 0.41
H 1.45 -0.21 1.35
H 1.82 2.10 1.11
N -1.64 -1.22 -1.26
C -1.35 -2.07 -0.34
C -0.15 -0.37 0.17
N 0.71 0.36 0.97
H -0.88 0.79 -1.55
C -0.86 -0.10 -0.95
H -1.72 -3.07 -0.21
H 0.28 2.27 0.28
O -0.45 -1.63 0.58
H 1.64 1.51 -0.56
SMILES: CNc1cnco1

14
C4H7NOS
C -0.84 -0.63 0.49
H 0.58 -0.58 2.16
S -1.81 -0.08 -2.03
C 0.53 0.69 -0.93
H -1.25 -1.13 -2.66
N -0.71 0.08 -0.77
H -0.25 0.94 1.84
H -1.85 -0.55 0.87
H -0.61 -1.69 0.35
C 0.20 0.07 1.37
O 0.93 1.22 -1.94
C 1.27 0.51 0.38
H 2.02 -0.27 0.22
H 1.79 1.42 0.65
SMILES: O=C1CCCN1S

30
C11H13N5O
C -1.89 3.58 1.55
C -1.29 3.52 2.78
C -0.21 1.43 2.20
H 0.12 -0.67 -2.67
C -0.69 0.51 -0.10
C -1.66 2.55 0.61
C 0.11 -1.64 -0.94
N -2.11 1.73 -1.49
O 1.16 -2.81 0.86
H 1.27 -4.90 -0.57
H 2.74 -1.47 -1.59
C -0.83 1.48 0.94
H 1.85 -3.82 -1.86
H -0.92 -1.95 -1.17
H 2.10 0.17 -1.48
H -2.54 4.39 1.26
C 2.07 -0.75 -2.07
N 0.08 -0.59 0.05
N -1.32 0.65 -1.26
C -0.44 2.44 3.11
H 0.45 0.61 2.47
C 1.03 -4.03 -1.18
N -2.29 2.65 -0.62
N 0.73 -1.32 -2.20
H 0.15 -4.22 -1.80
H 0.03 2.40 4.08
H -1.46 4.30 3.50
H 2.46 -0.54 -3.06
H 0.48 -0.82 0.95
C 0.81 -2.84 -0.30
SMILES: CN[C@H](Nc1nnnc2ccccc12)C(C)=O

20
C7H8F3NO
F 3.04 0.39 1.38
F 2.78 2.43 0.71
H -2.35 -3.33 -1.16
C -1.08 0.93 -0.45
C 2.16 1.38 1.23
H -1.96 -1.61 0.51
N 1.10 0.94 0.41
O 0.08 3.00 0.14
C -1.65 -2.53 -1.34
C 0.67 -0.46 0.43
H 0.29 -0.74 1.41
H -1.52 1.35 -1.35
C -0.46 -0.46 -0.62
C 0.06 1.81 0.05
H -1.84 0.93 0.33
H -1.13 -2.53 -2.29
H -0.01 -0.53 -1.60
F 1.75 1.72 2.46
C -1.42 -1.59 -0.43
H 1.48 -1.12 0.15
SMILES: C=C[C@H]1CC(=O)N(C(F)(F)F)C1